**Isomers (computed, gas phase, 298.15 K)**

C5H9NO4S (±0.2 kcal/mol)

isomer: ΔH relative to the lowest isomer listed (kcal/mol)
- CO[C@@H]1NC(=O)[C@H]1S(C)(=O)=O: 0.0
- CO[C@@H]1NC(=O)[C@@H]1S(C)(=O)=O: 2.8

C7H7N3O (±0.5 kcal/mol)

- COc1nc2cccnc2[nH]1: 11.7
- N#Cc1ccc(N)cc1NO: 49.4
- NNc1cccc2ncoc12: 40.0
- N#CN(N)c1ccccc1O: 51.3
- CCOC#Cc1cncnn1: 102.4
- [N-]=[N+]=NCOc1ccccc1: 64.9
- C=Cc1cnc(C(N)=O)nc1: 19.2
- Nc1ccc2nc(O)[nH]c2c1: 0.0

C12H15NO (±0.2 kcal/mol)

- C/N=C(\Cc1ccc(C)cc1)[C@@H]1CO1: 0.0
- C/N=C(/Cc1ccc(C)cc1)[C@@H]1CO1: 0.8